**Tautomeric equilibria (computed, isolated molecules, 298.15 K, ±0.02 eV)**

tautomer A               tautomer B               ΔH (A to B) (eV)  ΔG (A to B) (eV)
O=[N+]([O-])C=Cc1ccncc1  [O-][N+](O)=C=Cc1ccncc1  1.620             1.595